## Bond dissociation enthalpies, calculated (isolated molecules, 298.15 K, machine-learned potential, ±0.4 kcal/mol)

### OC(S)C1CCC1

bond: radicals formed; bond dissociation enthalpy (kcal/mol)
C-O: [OH] + S[CH]C1CCC1; 90.9
C-S: O[CH]C1CCC1 + [SH]; 72.5
C-C: O[CH]S + [CH]1CCC1; 86.0
O-H: [O]C(S)C1CCC1 + [H]; 103.9
C-H: O[C](S)C1CCC1 + [H]; 91.7
S-H: OC([S])C1CCC1 + [H]; 88.0
C-H: OC(S)[C]1CCC1 + [H]; 98.4
C-H: OC(S)C1[CH]CC1 + [H]; 100.7
C-H: OC(S)C1C[CH]C1 + [H]; 100.0

### OC(S)C1CO1

C-O: [OH] + S[CH]C1CO1; 87.8
C-S: O[CH]C1CO1 + [SH]; 68.9
C-C: O[CH]S + [CH]1CO1; 90.6
O-H: [O]C(S)C1CO1 + [H]; 104.3
C-H: O[C](S)C1CO1 + [H]; 90.5
S-H: OC([S])C1CO1 + [H]; 88.3
C-H: OC(S)[C]1CO1 + [H]; 103.9
C-H: OC(S)C1[CH]O1 + [H]; 104.8

### OC(S)CCl

C-O: [OH] + S[CH]CCl; 89.3
C-S: O[CH]CCl + [SH]; 69.9
C-C: O[CH]S + [CH2]Cl; 82.3
C-Cl: [CH2]C(O)S + [Cl]; 83.4
O-H: [O]C(S)CCl + [H]; 105.0
C-H: O[C](S)CCl + [H]; 90.3
S-H: OC([S])CCl + [H]; 88.3
C-H: OC(S)[CH]Cl + [H]; 98.2